Computed enthalpies of homolysis (isolated molecules, 298.15 K, from a machine-learned potential, ±0.7 kcal/mol)

**COc1cc2ccccc2cc1OCc1nc2c([nH]1)C(Br)O2**

| bond | radicals formed | enthalpy of homolysis (kcal/mol) |
| --- | --- | --- |
| C-H | COc1cc2ccccc2[c]c1OCc1nc2c([nH]1)C(Br)O2 + [H] | 113.7 |
| C-H | COc1[c]c2ccccc2cc1OCc1nc2c([nH]1)C(Br)O2 + [H] | 113.4 |
| C-H | COc1cc2ccc[c]c2cc1OCc1nc2c([nH]1)C(Br)O2 + [H] | 113.2 |
| C-H | COc1cc2[c]cccc2cc1OCc1nc2c([nH]1)C(Br)O2 + [H] | 113.1 |
| C-H | COc1cc2cc[c]cc2cc1OCc1nc2c([nH]1)C(Br)O2 + [H] | 113.1 |
| C-H | COc1cc2c[c]ccc2cc1OCc1nc2c([nH]1)C(Br)O2 + [H] | 113.0 |
| C-C | [CH2]Oc1cc2ccccc2cc1OC + BrC1Oc2n[c][nH]c21 | 108.1 |
| C-O | C[O] + BrC1Oc2nc(COc3[c]cc4ccccc4c3)[nH]c21 | 102.3 |
| C-O | COc1[c]cc2ccccc2c1 + [O]Cc1nc2c([nH]1)C(Br)O2 | 102.0 |
| C-H | [CH2]Oc1cc2ccccc2cc1OCc1nc2c([nH]1)C(Br)O2 + [H] | 98.3 |
| C-H | COc1cc2ccccc2cc1OCc1nc2c([nH]1)[C](Br)O2 + [H] | 95.7 |
| N-H | COc1cc2ccccc2cc1OCC1=NC2=C([N]1)C(Br)O2 + [H] | 89.5 |
| C-H | COc1cc2ccccc2cc1O[CH]c1nc2c([nH]1)C(Br)O2 + [H] | 84.1 |
| C-Br | COc1cc2ccccc2cc1OCc1nc2c([nH]1)[CH]O2 + [Br] | 67.4 |
| C-O | [CH3] + [O]c1cc2ccccc2cc1OCc1nc2c([nH]1)C(Br)O2 | 61.1 |
| C-O | COc1cc2ccccc2cc1[O] + [CH2]c1nc2c([nH]1)C(Br)O2 | 49.2 |

**COc1cc2cccnc2cc1C(C)(C)c1nn[nH]n1**

| bond | radicals formed | enthalpy of homolysis (kcal/mol) |
| --- | --- | --- |
| C-H | COc1cc2cccnc2[c]c1C(C)(C)c1nn[nH]n1 + [H] | 113.6 |
| C-H | COc1cc2c[c]cnc2cc1C(C)(C)c1nn[nH]n1 + [H] | 113.2 |
| C-H | COc1[c]c2cccnc2cc1C(C)(C)c1nn[nH]n1 + [H] | 112.7 |
| C-H | COc1cc2[c]ccnc2cc1C(C)(C)c1nn[nH]n1 + [H] | 112.3 |
| N-H | COc1cc2cccnc2cc1C(C)(C)C1=N[N]N=N1 + [H] | 107.0 |
| C-H | COc1cc2cc[c]nc2cc1C(C)(C)c1nn[nH]n1 + [H] | 106.4 |
| C-H | [CH2]C(C)(c1nn[nH]n1)c1cc2ncccc2cc1OC + [H] | 102.8 |
| C-C | COc1cc2cccnc2cc1[C](C)C + [c]1nn[nH]n1 | 102.0 |
| C-O | C[O] + CC(C)(c1[c]cc2cccnc2c1)c1nn[nH]n1 | 101.8 |
| C-H | [CH2]Oc1cc2cccnc2cc1C(C)(C)c1nn[nH]n1 + [H] | 97.8 |
| C-C | COc1[c]cc2ncccc2c1 + C[C](C)c1nn[nH]n1 | 89.4 |
| C-C | COc1cc2cccnc2cc1[C](C)c1nn[nH]n1 + [CH3] | 74.9 |
| C-O | [CH3] + CC(C)(c1nn[nH]n1)c1cc2ncccc2cc1[O] | 62.4 |

**COc1cc2ccnnc2cn1**

| bond | radicals formed | enthalpy of homolysis (kcal/mol) |
| --- | --- | --- |
| C-H | COc1[c]c2ccnnc2cn1 + [H] | 115.1 |
| C-H | COc1cc2[c]cnnc2cn1 + [H] | 111.9 |
| C-H | COc1cc2c[c]nnc2cn1 + [H] | 110.9 |
| C-H | COc1cc2ccnnc2[c]n1 + [H] | 108.9 |
| C-O | C[O] + [c]1cc2ccnnc2cn1 | 105.4 |
| C-H | [CH2]Oc1cc2ccnnc2cn1 + [H] | 98.6 |
| C-O | [CH3] + [O]c1cc2ccnnc2cn1 | 70.6 |

**COc1cc2nnoc2c(C=CC(C)C)n1**

| bond | radicals formed | enthalpy of homolysis (kcal/mol) |
| --- | --- | --- |
| C-H | COc1[c]c2nnoc2c(C=CC(C)C)n1 + [H] | 117.5 |
| C-C | COc1cc2nnoc2[c]n1 + [CH]=CC(C)C | 117.3 |
| C-H | COc1cc2nnoc2c(C=[C]C(C)C)n1 + [H] | 109.1 |
| C-H | COc1cc2nnoc2c([C]=CC(C)C)n1 + [H] | 104.1 |
| C-O | C[O] + CC(C)C=Cc1n[c]cc2nnoc12 | 103.5 |
| C-H | [CH2]C(C)C=Cc1nc(OC)cc2nnoc12 + [H] | 102.0 |
| C-C | [CH]=Cc1nc(OC)cc2nnoc12 + C[CH]C | 101.5 |
| C-H | [CH2]Oc1cc2nnoc2c(C=CC(C)C)n1 + [H] | 98.6 |
| C-H | COc1cc2nnoc2c(C=C[C](C)C)n1 + [H] | 76.8 |
| C-O | [CH3] + CC(C)C=Cc1nc([O])cc2nnoc12 | 70.3 |
| C-C | C[CH]C=Cc1nc(OC)cc2nnoc12 + [CH3] | 68.1 |

**COc1cc[nH]c1**

| bond | radicals formed | enthalpy of homolysis (kcal/mol) |
| --- | --- | --- |
| C-H | COc1[c]c[nH]c1 + [H] | 120.4 |
| C-H | COc1c[c][nH]c1 + [H] | 119.5 |
| C-H | COc1[c][nH]cc1 + [H] | 117.8 |
| C-O | C[O] + [c]1cc[nH]c1 | 104.0 |
| C-H | [CH2]Oc1cc[nH]c1 + [H] | 97.3 |
| N-H | COC1=C[N]C=C1 + [H] | 87.7 |
| C-O | [CH3] + [O]c1cc[nH]c1 | 57.7 |

**COc1ccc(C(=O)C2CCNC(CC(F)F)C2)cc1C**

| bond | radicals formed | enthalpy of homolysis (kcal/mol) |
| --- | --- | --- |
| C-F | COc1ccc(C(=O)C2CCNC(C[CH]F)C2)cc1C + [F] | 120.0 |
| C-H | COc1c[c]c(C(=O)C2CCNC(CC(F)F)C2)cc1C + [H] | 112.5 |
| C-H | COc1[c]cc(C(=O)C2CCNC(CC(F)F)C2)cc1C + [H] | 112.2 |
| C-H | COc1ccc(C(=O)C2CCNC(CC(F)F)C2)[c]c1C + [H] | 111.1 |
| C-C | COc1[c]cc(C(=O)C2CCNC(CC(F)F)C2)cc1 + [CH3] | 104.9 |
| C-O | C[O] + Cc1[c]ccc(C(=O)C2CCNC(CC(F)F)C2)c1 | 103.4 |
| C-H | COc1ccc(C(=O)C2[CH]C(CC(F)F)NCC2)cc1C + [H] | 101.1 |
| C-H | COc1ccc(C(=O)C2CCNC([CH]C(F)F)C2)cc1C + [H] | 100.9 |
| C-H | COc1ccc(C(=O)C2[CH]CNC(CC(F)F)C2)cc1C + [H] | 100.5 |
| C-H | COc1ccc(C(=O)C2CCNC(C[C](F)F)C2)cc1C + [H] | 100.1 |
| C-C | COc1cc[c]cc1C + O=[C]C1CCNC(CC(F)F)C1 | 100.0 |
| C-H | [CH2]Oc1ccc(C(=O)C2CCNC(CC(F)F)C2)cc1C + [H] | 97.9 |
| C-C | [CH2]C1CC(C(=O)c2ccc(OC)c(C)c2)CCN1 + F[CH]F | 95.6 |
| N-H | COc1ccc(C(=O)C2CC[N]C(CC(F)F)C2)cc1C + [H] | 93.7 |
| C-H | COc1ccc(C(=O)C2C[CH]NC(CC(F)F)C2)cc1C + [H] | 93.1 |
| C-H | COc1ccc(C(=O)[C]2CCNC(CC(F)F)C2)cc1C + [H] | 90.7 |
| C-H | COc1ccc(C(=O)C2CCN[C](CC(F)F)C2)cc1C + [H] | 90.5 |
| C-H | [CH2]c1cc(C(=O)C2CCNC(CC(F)F)C2)ccc1OC + [H] | 89.9 |
| C-C | COc1ccc(C(=O)C2C[CH]NCC2)cc1C + [CH2]C(F)F | 84.7 |
| C-C | COc1ccc([C]=O)cc1C + FC(F)CC1C[CH]CCN1 | 81.5 |
| C-O | [CH3] + Cc1cc(C(=O)C2CCNC(CC(F)F)C2)ccc1[O] | 64.5 |